Conformers (computed, isolated molecules, atoms numbered as in the SMILES, hydrogens last, from a machine-learned potential, ±0.004 eV):

CC(=O)/C=C\[C@@H]1C[C@@H]1[N+](=O)[O-]:

{"conformer": "1", "shape": "C1-C2-C4-C5 -176°; C4-C5-C6-C7 -148°; C7-C8-N9-O10 -16°", "delta_e_ev": 0.000}
{"conformer": "2", "shape": "C1-C2-C4-C5 -15°; C4-C5-C6-C7 178°; C7-C8-N9-O10 -18°", "delta_e_ev": 0.151}
{"conformer": "3", "shape": "C1-C2-C4-C5 -16°; C4-C5-C6-C7 -167°; C7-C8-N9-O10 -18°", "delta_e_ev": 0.152}

Oc1ccc(C(F)F)nn1:

{"conformer": "1", "shape": "H11-O1-C2-C3 -180°; C4-C5-C6-F7 -58°", "delta_e_ev": 0.000}
{"conformer": "2", "shape": "H11-O1-C2-C3 -1°; C4-C5-C6-F7 58°", "delta_e_ev": 0.262}

C=C(CO/C=C/[Si](C)(C)C)c1ccc(Cl)cc1:

{"conformer": "1", "shape": "C1-C2-C3-O4 126°; C2-C3-O4-C5 176°; C3-O4-C5-C6 0°; C5-C6-Si7-C8 121°; C1-C2-C11-C12 -26°", "delta_e_ev": 0.000}
{"conformer": "2", "shape": "C1-C2-C3-O4 126°; C2-C3-O4-C5 176°; C3-O4-C5-C6 0°; C5-C6-Si7-C8 116°; C1-C2-C11-C12 -27°", "delta_e_ev": 0.001}
{"conformer": "3", "shape": "C1-C2-C3-O4 -143°; C2-C3-O4-C5 69°; C3-O4-C5-C6 3°; C5-C6-Si7-C8 119°; C1-C2-C11-C12 -146°", "delta_e_ev": 0.003}
{"conformer": "4", "shape": "C1-C2-C3-O4 101°; C2-C3-O4-C5 177°; C3-O4-C5-C6 -1°; C5-C6-Si7-C8 117°; C1-C2-C11-C12 -156°", "delta_e_ev": 0.004}
{"conformer": "5", "shape": "C1-C2-C3-O4 2°; C2-C3-O4-C5 179°; C3-O4-C5-C6 0°; C5-C6-Si7-C8 -2°; C1-C2-C11-C12 143°", "delta_e_ev": 0.012}

CN(C)CNC(=O)NCC(F)(F)F:

{"conformer": "1", "shape": "C1-N2-C4-N5 65°; N2-C4-N5-C6 71°; C4-N5-C6-O7 158°; N5-C6-N8-C9 -171°; C6-N8-C9-C10 98°; hydrogen bond N8-H···N2 2.07 Å", "delta_e_ev": 0.000}
{"conformer": "2", "shape": "C1-N2-C4-N5 63°; N2-C4-N5-C6 100°; C4-N5-C6-O7 -1°; N5-C6-N8-C9 168°; C6-N8-C9-C10 -95°", "delta_e_ev": 0.105}
{"conformer": "3", "shape": "C1-N2-C4-N5 -70°; N2-C4-N5-C6 99°; C4-N5-C6-O7 14°; N5-C6-N8-C9 170°; C6-N8-C9-C10 -98°", "delta_e_ev": 0.114}
{"conformer": "4", "shape": "C1-N2-C4-N5 -72°; N2-C4-N5-C6 158°; C4-N5-C6-O7 -9°; N5-C6-N8-C9 174°; C6-N8-C9-C10 123°", "delta_e_ev": 0.166}
{"conformer": "5", "shape": "C1-N2-C4-N5 64°; N2-C4-N5-C6 93°; C4-N5-C6-O7 8°; N5-C6-N8-C9 -24°; C6-N8-C9-C10 103°", "delta_e_ev": 0.167}

NC[C@@H]1CCC[C@@H](P(=O)(O)O)C1:

{"conformer": "1", "shape": "H13-N1-C2-C3 -66°; N1-C2-C3-C4 -61°; C6-C7-P8-O9 -55°; C7-P8-O10-H25 -138°; C7-P8-O11-H26 143°; C2 on C3 axial; P8 on C7 equatorial", "delta_e_ev": 0.000}
{"conformer": "2", "shape": "H13-N1-C2-C3 -65°; N1-C2-C3-C4 -175°; C6-C7-P8-O9 62°; C7-P8-O10-H25 -156°; C7-P8-O11-H26 124°; C2 on C3 axial; P8 on C7 equatorial", "delta_e_ev": 0.002}
{"conformer": "3", "shape": "H13-N1-C2-C3 -65°; N1-C2-C3-C4 -176°; C6-C7-P8-O9 -180°; C7-P8-O10-H25 -152°; C7-P8-O11-H26 129°; C2 on C3 axial; P8 on C7 equatorial", "delta_e_ev": 0.003}
{"conformer": "4", "shape": "H13-N1-C2-C3 -54°; N1-C2-C3-C4 -63°; C6-C7-P8-O9 -55°; C7-P8-O10-H25 -139°; C7-P8-O11-H26 141°; C2 on C3 axial; P8 on C7 equatorial", "delta_e_ev": 0.016}
{"conformer": "5", "shape": "H13-N1-C2-C3 -54°; N1-C2-C3-C4 -62°; C6-C7-P8-O9 -180°; C7-P8-O10-H25 -141°; C7-P8-O11-H26 -81°; C2 on C3 axial; P8 on C7 equatorial", "delta_e_ev": 0.107}

NC[C@@H]1CCC[C@H](P(=O)(O)O)C1:

{"conformer": "1", "shape": "H13-N1-C2-C3 74°; N1-C2-C3-C4 -63°; C6-C7-P8-O9 -62°; C7-P8-O10-H25 141°; C7-P8-O11-H26 -140°; C2 on C3 equatorial; P8 on C7 equatorial", "delta_e_ev": 0.000}
{"conformer": "2", "shape": "H13-N1-C2-C3 171°; N1-C2-C3-C4 -174°; C6-C7-P8-O9 55°; C7-P8-O10-H25 141°; C7-P8-O11-H26 -137°; C2 on C3 equatorial; P8 on C7 equatorial", "delta_e_ev": 0.004}
{"conformer": "3", "shape": "H13-N1-C2-C3 -56°; N1-C2-C3-C4 -63°; C6-C7-P8-O9 -62°; C7-P8-O10-H25 138°; C7-P8-O11-H26 -144°; C2 on C3 equatorial; P8 on C7 equatorial", "delta_e_ev": 0.004}
{"conformer": "4", "shape": "H13-N1-C2-C3 -59°; N1-C2-C3-C4 63°; C6-C7-P8-O9 55°; C7-P8-O10-H25 140°; C7-P8-O11-H26 -142°; C2 on C3 equatorial; P8 on C7 equatorial", "delta_e_ev": 0.028}
{"conformer": "5", "shape": "H13-N1-C2-C3 -58°; N1-C2-C3-C4 63°; C6-C7-P8-O9 180°; C7-P8-O10-H25 128°; C7-P8-O11-H26 -152°; C2 on C3 equatorial; P8 on C7 equatorial", "delta_e_ev": 0.031}